Electron affinities of radicals (computed, isolated molecules, 298.15 K, machine-learned potential, ±0.5 kcal/mol):

radical: anion, electron affinity (kcal/mol)
O=S(=O)([CH]CO)NCF: O=S(=O)([CH-]CO)NCF, 56.0
O=S(=O)(CCO)[N]CF: O=S(=O)(CCO)[N-]CF, 87.9
C=CC[N]C(=O)NOC: C=CC[N-]C(=O)NOC, 65.1
C=CCNC(=O)[N]OC: C=CCNC(=O)[N-]OC, 46.3
[NH]C1=CC(=O)OC1=O: [NH-]C1=CC(=O)OC1=O, 77.4